## Bonds broken and formed (computed, isolated molecules, 298.15 K, bond dissociation enthalpies in kJ/mol, ±2 kJ/mol)

CC(C)(C)C1CCN(C(N)=O)C1 + Br -> CC(C)(C)Br + NC(=O)N1CCCC1: ΔH 7.5 kJ/mol
  broken: C-C in CC(C)(C)C1CCN(C(N)=O)C1 353.5, Br-H in Br 364.7
  formed: C-Br in CC(C)(C)Br 297.3, C-H in NC(=O)N1CCCC1 413.4